## Calculated geometry and vibrations (isolated molecules, Å, at the energy minimum)

### C[C@H](Nc1oc(O)c(O)c1OCNc1csnn1)c1ccco1, C13H14N4O5S

37
C[C@H](Nc1oc(O)c(O)c1OCNc1csnn1)c1ccco1 C13H14N4O5S
N 2.861 1.872 -0.736
O -0.220 -4.092 0.238
H 1.138 1.099 1.041
H -1.959 3.002 1.947
N -0.967 0.575 1.532
C 0.079 1.128 -2.752
C 2.704 0.640 -0.159
N 3.545 1.854 -1.827
C -0.721 0.040 -2.650
C 1.898 -0.680 1.691
H -1.348 0.796 2.445
H -2.710 1.141 0.458
H 2.895 -1.074 1.873
O -2.302 -1.348 1.129
C -1.532 2.870 0.953
C -0.140 1.892 -1.561
N 1.999 0.568 1.029
C -1.654 1.421 0.518
H 0.341 2.815 -1.290
H -0.487 3.175 0.989
O 1.247 -1.727 0.958
H -0.903 -0.806 -3.287
H -3.799 -3.031 -0.092
H 1.369 -0.531 2.631
O -3.212 -3.413 0.566
H -2.063 3.521 0.263
C 3.314 -0.377 -0.852
C -0.103 -1.741 0.973
O -1.424 0.068 -1.487
H 0.745 1.362 -3.563
H -0.909 -4.748 0.102
C -1.037 -0.796 1.278
C -0.818 -2.929 0.604
C -1.050 1.204 -0.826
C -2.127 -2.623 0.706
H 3.285 -1.432 -0.645
S 4.064 0.306 -2.199

Vibrational wavenumbers, cm⁻¹: 14, 25, 32, 48, 60, 83, 86, 100, 125, 148, 169, 200, 212, 220, 229, 252, 257, 280, 293, 296, 314, 343, 373, 419, 445, 464, 477, 524, 525, 551, 604, 610, 619, 637, 647, 653, 674, 684, 702, 713, 730, 752, 758, 762, 819, 830, 838, 884, 899, 903, 923, 931, 958, 990, 1018, 1033, 1038, 1080, 1097, 1110, 1128, 1130, 1161, 1174, 1184, 1197, 1216, 1229, 1268, 1282, 1303, 1309, 1331, 1340, 1358, 1361, 1367, 1414, 1426, 1430, 1473, 1490, 1502, 1508, 1513, 1533, 1547, 1583, 1641, 1699, 1769, 3023, 3043, 3074, 3117, 3138, 3138, 3259, 3268, 3273, 3289, 3494, 3547, 3801, 3830
Zero-point energy: 727.4 kJ/mol
Entropy at 298.15 K (vibrations below 60 cm^-1 counted as 60): 631.9 J/(mol K)
Rotational constants (GHz): 0.371, 0.197, 0.170

### C=CCc1ccc(O)s1, C7H8OS

17
C=CCc1ccc(O)s1 C7H8OS
H 3.763 -1.498 0.714
C -1.128 0.865 -0.942
H -0.932 1.593 -1.715
C -0.164 0.430 -0.085
H 3.217 -0.045 1.718
H 2.120 -0.950 -0.997
H 1.478 1.382 0.909
C 1.277 0.836 -0.015
H -4.159 -1.232 0.341
H -3.299 0.495 -1.287
C -2.411 0.277 -0.714
C 3.113 -0.642 0.821
S -0.807 -0.736 1.027
C -2.375 -0.602 0.324
O -3.361 -1.368 0.857
H 1.454 1.526 -0.843
C 2.215 -0.331 -0.112

Vibrational wavenumbers, cm⁻¹: 40, 72, 120, 208, 216, 270, 363, 383, 403, 507, 534, 563, 624, 705, 720, 754, 776, 855, 909, 938, 956, 1018, 1043, 1116, 1132, 1187, 1231, 1272, 1310, 1320, 1337, 1421, 1456, 1478, 1557, 1611, 1692, 3029, 3074, 3143, 3158, 3202, 3217, 3238, 3839
Zero-point energy: 346.9 kJ/mol
Entropy at 298.15 K (vibrations below 60 cm^-1 counted as 60): 397.0 J/(mol K)
Rotational constants (GHz): 3.377, 0.845, 0.705

### C=C[C@H](C[C@@H](C=C)[Si](C)(C)C)SC, C11H22SSi

35
C=C[C@H](C[C@@H](C=C)[Si](C)(C)C)SC C11H22SSi
H -0.325 -0.423 1.146
H 3.037 -1.333 0.302
H -0.169 4.858 0.289
H -2.733 -0.810 1.140
C -0.036 2.251 1.273
Si 0.743 -2.214 -0.116
H -1.031 4.536 -1.236
H 0.922 2.203 1.783
C -2.689 -0.781 0.058
C 2.390 -2.082 0.760
H 2.256 -1.813 1.810
H -1.241 -3.669 0.179
H -2.100 2.630 1.454
H 0.448 5.512 -1.242
C -0.181 -0.569 0.069
H 0.245 -4.529 0.595
C -0.001 1.961 -0.190
H -1.530 -0.613 -1.669
H -3.622 -0.864 -0.482
H 0.742 0.497 -1.572
C -0.272 -3.570 0.667
H -1.015 1.986 -0.596
S 0.981 3.223 -1.060
C 1.018 -2.580 -1.928
H 1.531 -3.535 -2.053
H -0.450 -3.367 1.724
H 1.648 0.597 -0.070
C -1.138 2.576 1.948
C -0.054 4.667 -0.776
H 2.918 -3.036 0.728
C 0.638 0.603 -0.489
H 1.630 -1.812 -2.403
C -1.525 -0.648 -0.582
H 0.073 -2.640 -2.469
H -1.107 2.789 3.008

Vibrational wavenumbers, cm⁻¹: 19, 34, 52, 64, 79, 84, 89, 137, 143, 151, 160, 164, 169, 183, 202, 205, 230, 252, 293, 300, 312, 330, 342, 475, 497, 594, 648, 654, 677, 696, 701, 728, 744, 764, 783, 833, 844, 863, 864, 881, 915, 920, 934, 971, 976, 981, 1018, 1025, 1049, 1087, 1114, 1135, 1199, 1224, 1256, 1286, 1287, 1293, 1295, 1318, 1324, 1350, 1356, 1367, 1456, 1458, 1459, 1460, 1461, 1470, 1472, 1473, 1478, 1490, 1492, 1678, 1684, 3010, 3024, 3027, 3027, 3028, 3042, 3048, 3073, 3107, 3108, 3109, 3111, 3113, 3118, 3119, 3130, 3137, 3139, 3146, 3146, 3231, 3233
Zero-point energy: 787.6 kJ/mol
Entropy at 298.15 K (vibrations below 60 cm^-1 counted as 60): 599.2 J/(mol K)
Rotational constants (GHz): 0.935, 0.320, 0.289

### C=C[C@@H](C[C@@H](C=C)SC)[Si](C)(C)C, C11H22SSi

35
C=C[C@@H](C[C@@H](C=C)SC)[Si](C)(C)C C11H22SSi
H -3.022 0.602 0.633
H 0.948 1.502 -3.937
H -1.327 -1.842 -0.089
C 0.390 1.429 3.969
H 1.925 1.041 -2.547
C 0.871 -0.099 1.721
H 1.233 0.915 4.426
C -0.499 0.167 -0.436
H 3.147 -1.941 3.605
H 1.641 0.475 -0.199
C -2.053 0.805 -2.990
C 0.939 1.392 -2.851
C -1.560 -0.785 0.015
H 0.007 -1.485 -4.077
H 0.296 2.422 4.401
S 0.657 1.646 2.203
H 0.020 -0.654 2.122
H -2.864 0.139 -2.692
H -2.287 1.803 -2.616
H -3.484 -1.184 0.781
C 2.201 -1.582 3.225
C -0.042 -1.500 -2.986
H -0.787 1.177 -0.124
H 0.914 -1.875 -2.619
C -2.753 -0.439 0.503
H -0.816 -2.213 -2.700
H 1.300 -2.026 3.627
H 3.056 -0.193 1.903
Si -0.413 0.211 -2.327
H 1.136 -1.202 -0.082
H -0.527 0.872 4.151
H 0.787 2.382 -2.418
C 2.143 -0.634 2.289
H -2.035 0.852 -4.079
C 0.858 -0.179 0.192

Vibrational wavenumbers, cm⁻¹: 19, 31, 54, 59, 74, 88, 98, 140, 141, 153, 161, 167, 175, 185, 203, 207, 224, 253, 287, 294, 321, 332, 363, 471, 505, 595, 645, 651, 677, 696, 701, 723, 738, 752, 769, 801, 861, 863, 868, 888, 920, 932, 955, 962, 981, 985, 1016, 1024, 1044, 1090, 1116, 1149, 1186, 1228, 1269, 1279, 1287, 1287, 1294, 1317, 1323, 1343, 1356, 1374, 1456, 1458, 1458, 1460, 1461, 1470, 1471, 1473, 1478, 1485, 1493, 1678, 1683, 3013, 3021, 3025, 3026, 3027, 3040, 3044, 3064, 3106, 3106, 3108, 3110, 3112, 3116, 3117, 3129, 3139, 3140, 3146, 3151, 3232, 3235
Zero-point energy: 787.6 kJ/mol
Entropy at 298.15 K (vibrations below 60 cm^-1 counted as 60): 598.0 J/(mol K)
Rotational constants (GHz): 0.911, 0.322, 0.309

### COC[C@H](O)/C=C/C(=O)C(F)F, C7H10F2O3

22
COC[C@H](O)/C=C/C(=O)C(F)F C7H10F2O3
H -0.064 -0.195 -1.560
H -2.424 0.802 3.087
F 0.536 1.786 -2.929
H -3.077 -0.776 3.584
H 2.507 0.033 0.102
C -1.202 -0.177 0.988
O 0.960 -1.085 1.506
O -1.699 -0.874 2.108
O 3.597 1.203 -1.927
H -0.363 -1.957 0.184
H 0.482 -1.353 2.296
H -0.882 0.831 1.275
C 1.630 1.026 -3.192
H 2.238 1.524 -3.943
C 0.593 -0.300 -0.707
H -1.967 -0.098 0.208
F 1.189 -0.157 -3.688
C -0.005 -0.964 0.487
C 2.450 0.806 -1.916
C -2.756 -0.179 2.736
H -3.596 -0.044 2.050
C 1.852 0.147 -0.750

Vibrational wavenumbers, cm⁻¹: 32, 55, 71, 81, 99, 138, 150, 195, 219, 236, 255, 312, 358, 398, 426, 434, 529, 559, 645, 650, 727, 873, 897, 911, 992, 1010, 1027, 1100, 1105, 1141, 1161, 1186, 1193, 1230, 1233, 1270, 1291, 1320, 1337, 1366, 1386, 1389, 1410, 1448, 1481, 1502, 1507, 1522, 1697, 1743, 2985, 2992, 3007, 3041, 3067, 3132, 3149, 3189, 3211, 3811
Zero-point energy: 447.9 kJ/mol
Entropy at 298.15 K (vibrations below 60 cm^-1 counted as 60): 482.5 J/(mol K)
Rotational constants (GHz): 1.762, 0.378, 0.344

### Oc1cccc(/C=C/CF)c1, C9H9FO

20
Oc1cccc(/C=C/CF)c1 C9H9FO
C -0.735 1.296 -2.623
H 0.143 -0.880 3.830
H 0.568 -2.535 3.335
C -0.132 -0.125 1.358
H 1.377 -1.583 1.093
C 0.805 -1.479 3.206
O 0.708 -0.347 -3.486
C -1.174 1.416 -0.254
C 0.313 -0.270 -1.111
H 1.265 -1.074 -3.202
C 0.716 -1.068 1.780
C 0.109 0.210 -2.395
H -0.877 1.648 -3.634
F 2.106 -1.304 3.672
H -1.675 1.887 0.581
C -0.326 0.334 -0.022
H -2.031 2.731 -1.717
C -1.373 1.891 -1.547
H -0.752 0.372 2.098
H 0.964 -1.122 -0.960

Vibrational wavenumbers, cm⁻¹: 23, 80, 94, 134, 229, 262, 313, 339, 342, 433, 457, 508, 535, 604, 625, 694, 770, 791, 836, 865, 905, 966, 986, 993, 1011, 1016, 1042, 1098, 1143, 1176, 1196, 1204, 1254, 1290, 1322, 1342, 1354, 1363, 1415, 1493, 1515, 1540, 1646, 1656, 1710, 3054, 3109, 3142, 3166, 3174, 3184, 3199, 3215, 3844
Zero-point energy: 416.6 kJ/mol
Entropy at 298.15 K (vibrations below 60 cm^-1 counted as 60): 418.1 J/(mol K)
Rotational constants (GHz): 2.483, 0.480, 0.412